**Conformers, calculated (gas phase, atoms numbered as in the SMILES, hydrogens last, ±0.004 eV)**

O=C(O)c1cccc2ccc(C3CC3)cc12

conformer: shape | energy above the lowest (eV)
1: O1-C2-O3-H17 1°; O1-C2-C4-C5 -166°; C10-C11-C12-C13 -147° | 0.000
2: O1-C2-O3-H17 -1°; O1-C2-C4-C5 168°; C10-C11-C12-C13 36° | 0.000
3: O1-C2-O3-H17 0°; O1-C2-C4-C5 22°; C10-C11-C12-C13 145° | 0.072
4: O1-C2-O3-H17 0°; O1-C2-C4-C5 25°; C10-C11-C12-C13 157° | 0.097
5: O1-C2-O3-H17 -175°; O1-C2-C4-C5 44°; C10-C11-C12-C13 162° | 0.263

O=C(CF)COC(F)(F)F

1: O1-C2-C3-F4 179°; O1-C2-C5-O6 -1°; C2-C5-O6-C7 97°; C5-O6-C7-F8 -52° | 0.000
2: O1-C2-C3-F4 -180°; O1-C2-C5-O6 0°; C2-C5-O6-C7 -180°; C5-O6-C7-F8 -180° | 0.001
3: O1-C2-C3-F4 1°; O1-C2-C5-O6 173°; C2-C5-O6-C7 170°; C5-O6-C7-F8 -63° | 0.017
4: O1-C2-C3-F4 -144°; O1-C2-C5-O6 -134°; C2-C5-O6-C7 -170°; C5-O6-C7-F8 -61° | 0.033
5: O1-C2-C3-F4 -143°; O1-C2-C5-O6 -141°; C2-C5-O6-C7 82°; C5-O6-C7-F8 -57° | 0.033

14
O=C(CF)COC(F)(F)F conformer 1, 0.000 eV
O -0.63 1.66 -0.61
C -0.55 0.47 -0.78
C -1.59 -0.25 -1.62
F -1.30 -1.60 -1.71
C 0.55 -0.39 -0.21
O 1.48 0.39 0.52
C 1.29 0.42 1.85
F 0.04 0.75 2.18
F 1.52 -0.78 2.41
F 2.12 1.29 2.38
H -2.57 -0.12 -1.17
H -1.59 0.18 -2.63
H 0.13 -1.19 0.40
H 1.10 -0.86 -1.02

14
O=C(CF)COC(F)(F)F conformer 2, 0.001 eV
O -0.15 -2.01 0.82
C 0.35 -0.92 0.85
C 1.40 -0.58 1.88
F 1.83 0.73 1.74
C -0.02 0.19 -0.11
O -1.00 -0.30 -1.00
C -1.42 0.59 -1.91
F -2.33 0.00 -2.67
F -1.96 1.68 -1.36
F -0.42 1.01 -2.70
H 2.25 -1.24 1.76
H 0.98 -0.70 2.88
H 0.88 0.51 -0.65
H -0.38 1.05 0.46

14
O=C(CF)COC(F)(F)F conformer 3, 0.017 eV
O 0.14 -2.06 1.66
C -0.21 -1.10 1.02
C -1.56 -0.44 1.21
F -2.26 -1.07 2.19
C 0.73 -0.50 -0.00
O 0.03 0.51 -0.74
C 0.80 1.27 -1.53
F 1.70 1.97 -0.83
F 1.48 0.54 -2.42
F 0.03 2.11 -2.18
H -1.41 0.61 1.48
H -2.12 -0.47 0.27
H 1.58 -0.07 0.53
H 1.08 -1.29 -0.67

14
O=C(CF)COC(F)(F)F conformer 4, 0.033 eV
O -0.99 0.97 2.25
C -0.80 0.69 1.10
C -1.34 1.56 -0.03
F -1.73 0.76 -1.09
C -0.01 -0.53 0.70
O 0.91 -0.11 -0.32
C 1.55 -1.11 -0.95
F 2.29 -1.84 -0.11
F 0.71 -1.96 -1.55
F 2.34 -0.58 -1.86
H -0.57 2.24 -0.37
H -2.20 2.11 0.34
H -0.69 -1.29 0.30
H 0.52 -0.91 1.57

CC(=O)COC(=O)c1cccc(Cl)c1

1: C1-C2-C4-O5 -172°; C2-C4-O5-C6 72°; C4-O5-C6-O7 6°; O5-C6-C8-C9 -177° | 0.000
2: C1-C2-C4-O5 5°; C2-C4-O5-C6 79°; C4-O5-C6-O7 -2°; O5-C6-C8-C9 178° | 0.010
3: C1-C2-C4-O5 15°; C2-C4-O5-C6 -89°; C4-O5-C6-O7 1°; O5-C6-C8-C9 0° | 0.017
4: C1-C2-C4-O5 180°; C2-C4-O5-C6 179°; C4-O5-C6-O7 0°; O5-C6-C8-C9 0° | 0.070
5: C1-C2-C4-O5 -180°; C2-C4-O5-C6 -180°; C4-O5-C6-O7 0°; O5-C6-C8-C9 -180° | 0.074